Computed conformers (isolated molecules, atoms numbered as in the SMILES, hydrogens last, ±0.004 eV)

O=C(O[C@H]1CC[C@@H]2CCN[C@@H]2CC1)c1cccnn1:

conformer	shape	ΔE (eV)
1	O1-C2-O3-C4 0°; C2-O3-C4-C5 153°; O1-C2-C14-C15 3°	0.000
2	O1-C2-O3-C4 1°; C2-O3-C4-C5 81°; O1-C2-C14-C15 3°	0.049
3	O1-C2-O3-C4 -1°; C2-O3-C4-C5 154°; O1-C2-C14-C15 -2°	0.051
4	O1-C2-O3-C4 0°; C2-O3-C4-C5 151°; O1-C2-C14-C15 -2°	0.069
5	O1-C2-O3-C4 -1°; C2-O3-C4-C5 153°; O1-C2-C14-C15 174°	0.079

CCO[C@H]1C[C@H](C[C@H]2CCCC[C@H]2NO)CC[C@H]1/C(C=O)=N\O:

conformer	shape	ΔE (eV)
1	C1-C2-O3-C4 -73°; C2-O3-C4-C5 113°; C5-C6-C7-C8 138°; C6-C7-C8-C9 60°; C12-C13-N14-O15 -56°; O3 on C4 axial; C7 on C6 equatorial; C19 on C18 equatorial; C7 on C8 equatorial; N14 on C13 axial	0.000
2	C1-C2-O3-C4 173°; C2-O3-C4-C5 72°; C5-C6-C7-C8 59°; C6-C7-C8-C9 62°; C12-C13-N14-O15 55°	0.106
3	C1-C2-O3-C4 173°; C2-O3-C4-C5 76°; C5-C6-C7-C8 -180°; C6-C7-C8-C9 145°; C12-C13-N14-O15 179°	0.112
4	C1-C2-O3-C4 172°; C2-O3-C4-C5 73°; C5-C6-C7-C8 58°; C6-C7-C8-C9 60°; C12-C13-N14-O15 -153°; O3 on C4 axial; C7 on C6 equatorial; C19 on C18 equatorial; C7 on C8 equatorial; N14 on C13 axial	0.139
5	C1-C2-O3-C4 175°; C2-O3-C4-C5 78°; C5-C6-C7-C8 64°; C6-C7-C8-C9 -81°; C12-C13-N14-O15 -61°; O3 on C4 axial; C7 on C6 equatorial; C19 on C18 equatorial; C7 on C8 equatorial; N14 on C13 axial; hydrogen bond O23-H···O3 1.70 Å	0.299